# Conformers (computed, isolated molecules, atoms numbered as in the SMILES, hydrogens last, ±0.1 kcal/mol)

## O=C1[C@H](O)CC[C@H]1c1ccccc1

conformer: shape | relative energy (kcal/mol)
1: C2-C3-O4-H15 23°; C6-C7-C8-C9 -120°; hydrogen bond O4-H···O1 2.24 Å | 0.00
2: C2-C3-O4-H15 23°; C6-C7-C8-C9 -10°; hydrogen bond O4-H···O1 2.24 Å | 0.09
3: C2-C3-O4-H15 53°; C6-C7-C8-C9 2° | 2.09
4: C2-C3-O4-H15 45°; C6-C7-C8-C9 -59° | 2.61

## O=C1[C@@H](O)CC[C@H]1c1ccccc1

1: C2-C3-O4-H15 -22°; C6-C7-C8-C9 15°; hydrogen bond O4-H···O1 2.23 Å | 0.00
2: C2-C3-O4-H15 -26°; C6-C7-C8-C9 -92°; hydrogen bond O4-H···O1 2.24 Å | 0.32
3: C2-C3-O4-H15 -55°; C6-C7-C8-C9 -114° | 0.77
4: C2-C3-O4-H15 75°; C6-C7-C8-C9 -94° | 4.61

## O=C1[C@H](O)CC[C@H]1c1ccco1

1: C2-C3-O4-H14 25°; C6-C7-C8-C9 -125°; hydrogen bond O4-H···O1 2.26 Å | 0.00
2: C2-C3-O4-H14 25°; C6-C7-C8-C9 126°; hydrogen bond O4-H···O1 2.26 Å | 0.48
3: C2-C3-O4-H14 52°; C6-C7-C8-C9 135° | 2.16
4: C2-C3-O4-H14 56°; C6-C7-C8-C9 130° | 2.21
5: C2-C3-O4-H14 51°; C6-C7-C8-C9 2° | 2.87

## O=C1[C@@H](O)CC[C@H]1c1ccco1

1: C2-C3-O4-H14 -18°; C6-C7-C8-C9 -130°; hydrogen bond O4-H···O1 2.21 Å | 0.00
2: C2-C3-O4-H14 -49°; C6-C7-C8-C9 116° | 1.31
3: C2-C3-O4-H14 -52°; C6-C7-C8-C9 -126° | 1.37
4: C2-C3-O4-H14 60°; C6-C7-C8-C9 124° | 4.65

## O=C1[C@H](OC(F)(F)F)CC[C@H]1c1ccccc1

1: C2-C3-O4-C5 144°; C3-O4-C5-F6 -63°; C10-C11-C12-C13 -116° | 0.00
2: C2-C3-O4-C5 119°; C3-O4-C5-F6 61°; C10-C11-C12-C13 175° | 0.23
3: C2-C3-O4-C5 114°; C3-O4-C5-F6 -58°; C10-C11-C12-C13 -8° | 0.25
4: C2-C3-O4-C5 116°; C3-O4-C5-F6 -59°; C10-C11-C12-C13 6° | 1.49
5: C2-C3-O4-C5 -77°; C3-O4-C5-F6 41°; C10-C11-C12-C13 -1° | 1.49

## O=C1[C@H](OC(F)(F)F)CC[C@@H]1c1ccccc1

1: C2-C3-O4-C5 149°; C3-O4-C5-F6 178°; C10-C11-C12-C13 113° | 0.00
2: C2-C3-O4-C5 148°; C3-O4-C5-F6 -63°; C10-C11-C12-C13 -94° | 0.14
3: C2-C3-O4-C5 121°; C3-O4-C5-F6 -180°; C10-C11-C12-C13 -65° | 0.20
4: C2-C3-O4-C5 113°; C3-O4-C5-F6 -58°; C10-C11-C12-C13 -12° | 0.22
5: C2-C3-O4-C5 127°; C3-O4-C5-F6 179°; C10-C11-C12-C13 -97° | 0.30